Computed bond lengths and angles (isolated molecules, atoms numbered as in the SMILES, hydrogens last)

C1C[C@@H]([C@H]2CO2)N1:

bond	length (Å)
C1-C2	1.539
C2-C3	1.543
C3-C4	1.497
C4-C5	1.459
C5-O6	1.436
C3-N7	1.476
N7-C1	1.481
O6-C4	1.427

angle	value (degrees)
C2-C1-N7	88.7
C1-C2-C3	85.6
C2-C3-C4	118.6
C2-C3-N7	88.7
C4-C3-N7	115.5
C3-C4-C5	121.5
C3-C4-O6	115.5
C5-C4-O6	59.7
C4-C5-O6	59.1
C5-O6-C4	61.3
C3-N7-C1	90.2

CN(CC(=O)O)C(=O)Cc1ccccc1:

bond	length (Å)
C1-N2	1.453
N2-C3	1.457
C3-C4	1.526
C4=O5	1.201
C4-O6	1.335
N2-C7	1.349
C7=O8	1.237
C7-C9	1.512
C9-C10	1.513
C10:C11	1.394
C11:C12	1.391
C12:C13	1.390
C13:C14	1.391
C14:C15	1.390
C15:C10	1.395

angle	value (degrees)
C1-N2-C3	116.4
C1-N2-C7	125.3
C3-N2-C7	118.2
N2-C3-C4	112.3
C3-C4-O5	122.8
C3-C4-O6	114.7
O5-C4-O6	122.5
N2-C7-O8	120.7
N2-C7-C9	119.0
O8-C7-C9	120.2
C7-C9-C10	112.2
C9-C10-C11	120.2
C9-C10-C15	120.8
C11-C10-C15	119.0

CCc1ncc(C(=O)O)cn1:

bond	length (Å)
C1-C2	1.529
C2-C3	1.496
C3:N4	1.342
N4:C5	1.328
C5:C6	1.391
C6-C7	1.477
C7=O8	1.204
C7-O9	1.347
C6:C10	1.390
C10:N11	1.331
N11:C3	1.339

angle	value (degrees)
C1-C2-C3	110.3
C2-C3-N4	117.0
C2-C3-N11	117.1
N4-C3-N11	125.9
C3-N4-C5	116.5
N4-C5-C6	122.2
C5-C6-C7	119.6
C5-C6-C10	116.6
C7-C6-C10	123.8
C6-C7-O8	124.5
C6-C7-O9	112.6
O8-C7-O9	123.0
C6-C10-N11	122.1
C10-N11-C3	116.7

C#Cc1c(N)c(C(C)(C)C)c2nnoc2c1Cc1cccnn1:

bond	length (Å)
C1#C2	1.208
C2-C3	1.428
C3:C4	1.430
C4-N5	1.390
C4:C6	1.408
C6-C7	1.533
C7-C8	1.531
C7-C9	1.538
C7-C10	1.538
C6:C11	1.409
C11:N12	1.396
N12:N13	1.245
N13:O14	1.447
O14:C15	1.343
C15:C16	1.384
C16-C17	1.502
C17-C18	1.509
C18:C19	1.399
C19:C20	1.374
C20:C21	1.395
C21:N22	1.327
N22:N23	1.335
C16:C3	1.394
N23:C18	1.332
C15:C11	1.388

angle	value (degrees)
C1-C2-C3	178.8
C2-C3-C4	118.5
C2-C3-C16	118.2
C4-C3-C16	123.3
C3-C4-N5	115.5
C3-C4-C6	121.6
N5-C4-C6	122.8
C4-C6-C7	122.4
C4-C6-C11	113.7
C7-C6-C11	123.9
C6-C7-C8	113.3
C6-C7-C9	110.3
C6-C7-C10	110.0
C8-C7-C9	105.8